Computed positions (Å) and forces (kcal/mol/Å, ±0.2), a distorted molecule. Atoms in the order of the SMILES, hydrogens last

## C=CC[C@@H]1C=C1NC(C)=O

Energy above the relaxed shape: 11.0 kcal/mol

{"atoms": ["C", "C", "C", "C", "C", "C", "N", "C", "C", "O", "H", "H", "H", "H", "H", "H", "H", "H", "H", "H", "H"],
 "positions": [[-3.482, 1.287, -1.272], [-2.225, 0.769, -1.156], [-1.005, 1.48, -0.782], [-0.447, 1.017, 0.504], [1.0, 0.972, 0.862], [0.503, -0.177, 0.585], [0.569, -1.524, 0.411], [1.718, -2.266, 0.55], [3.001, -1.557, 0.814], [1.695, -3.44, 0.342], [-4.3, 0.701, -1.521], [-3.612, 2.329, -1.097], [-2.127, -0.31, -1.424], [-1.234, 2.566, -0.694], [-0.238, 1.392, -1.558], [-1.174, 1.068, 1.381], [1.923, 1.603, 1.085], [-0.27, -1.999, 0.206], [2.878, -1.005, 1.8], [3.17, -0.759, 0.088], [3.822, -2.214, 0.884]],
 "forces": [[73.6, 2.2, 14.4], [-55.2, -29.7, -25.0], [7.5, 42.7, -12.0], [-10.4, -35.0, 55.2], [61.8, 52.1, 9.2], [-25.2, -3.7, -6.9], [16.0, 27.3, 11.2], [15.4, 10.1, -18.6], [-27.2, 56.0, 38.3], [-7.7, -45.5, -0.4], [-29.5, -21.7, -10.7], [-6.8, 14.9, 3.7], [1.5, 18.6, 9.5], [2.5, -11.8, -2.2], [-1.3, -2.0, 0.0], [16.7, 4.2, -27.3], [-37.8, -25.4, -7.0], [-16.3, -15.9, -4.7], [7.3, -13.6, -22.9], [0.4, -4.6, -1.7], [14.7, -19.2, -1.9]]}